## Calculated geometry of O=C(O)[C@H]1CC[C@H](C(F)(F)F)O1, C6H7F3O3 (isolated molecules, Å, at the energy minimum)

19
O=C(O)[C@H]1CC[C@H](C(F)(F)F)O1
C -0.367 -1.179 -0.106
H -0.677 2.120 0.181
C 1.045 -1.041 1.991
O 0.932 0.809 -2.267
C -0.313 1.181 -0.229
C 0.910 -0.630 0.538
H -2.051 0.008 -0.875
F 2.074 -0.444 2.584
O -0.819 2.217 -2.293
C 0.040 1.372 -1.692
H -0.151 -1.483 -1.127
H -0.764 -2.034 0.434
F -0.054 -0.750 2.698
C -1.305 0.028 -0.085
H -1.808 0.114 0.876
H 1.812 -0.960 0.023
O 0.828 0.787 0.500
F 1.236 -2.364 2.076
H -0.569 2.249 -3.226

Rotational constants (GHz): 2.227, 0.535, 0.520